Computed geometry and vibrations (isolated molecules, Å, at the energy minimum)

**COC(=O)c1c(Cl)c(/N=N/c2n[nH]nc2C)cc2nc[nH]c12, C12H10ClN7O2**

32
COC(=O)c1c(Cl)c(/N=N/c2n[nH]nc2C)cc2nc[nH]c12 C12H10ClN7O2
N 2.16 -2.26 -3.98
N 0.27 -3.24 -4.72
Cl -1.89 -0.60 0.24
C -0.04 -2.54 -3.64
C 1.15 -1.92 -3.18
N 1.42 -1.08 -2.10
C 2.71 2.87 2.43
O -2.48 0.80 2.62
H 2.66 0.53 -0.86
C 2.02 1.53 0.94
H 0.88 2.88 3.57
N 3.11 2.28 1.34
H -1.46 -2.85 -2.08
H -2.07 -3.11 -3.73
H -1.80 -1.47 -3.09
N 0.40 -0.81 -1.43
H 3.31 3.54 3.03
C 1.87 0.69 -0.15
C -1.43 -2.49 -3.11
H -4.32 0.55 3.40
C -0.43 0.24 0.57
C -1.30 1.38 2.75
O -1.04 2.12 3.68
H 2.09 -3.45 -5.62
H -3.61 2.17 3.69
C -3.42 1.10 3.66
C 0.95 1.70 1.84
C 0.64 0.05 -0.33
N 1.58 -3.04 -4.86
C -0.30 1.08 1.70
H -3.03 0.78 4.62
N 1.42 2.56 2.79

Vibrational wavenumbers, cm⁻¹: 13, 18, 37, 57, 83, 102, 118, 148, 157, 168, 172, 184, 205, 227, 272, 279, 293, 329, 340, 346, 358, 408, 420, 422, 508, 519, 534, 575, 605, 633, 689, 704, 711, 715, 746, 762, 766, 790, 816, 863, 890, 900, 938, 945, 959, 981, 1024, 1038, 1069, 1071, 1092, 1155, 1181, 1184, 1211, 1214, 1234, 1277, 1298, 1307, 1349, 1368, 1373, 1398, 1421, 1445, 1451, 1480, 1483, 1483, 1486, 1497, 1506, 1511, 1526, 1532, 1572, 1625, 1651, 1728, 3055, 3069, 3126, 3150, 3154, 3186, 3223, 3255, 3636, 3681
Zero-point energy: 143.6 kcal/mol
Entropy at 298.15 K (vibrations below 60 cm^-1 counted as 60): 595.1 J/(mol K)
Rotational constants (GHz): 0.476, 0.148, 0.113

**CC(=O)CC(=O)/N=C/CC#N, C7H8N2O2**

19
CC(=O)CC(=O)/N=C/CC#N C7H8N2O2
C -2.46 1.02 2.24
H -0.29 0.00 -3.28
C -0.07 0.51 1.80
C 0.50 -1.41 -0.91
H -0.93 2.43 2.12
H 0.97 0.81 1.89
N -0.43 -0.52 1.16
C -1.07 1.41 2.47
H 1.14 -2.22 -1.26
H -0.52 -1.62 -1.22
C 0.78 -0.02 -3.05
C 0.96 -0.11 -1.56
C 0.58 -1.32 0.59
N -3.56 0.73 2.07
O 1.43 0.79 -0.90
H -0.87 1.42 3.55
H 1.25 0.89 -3.42
H 1.20 -0.89 -3.54
O 1.39 -1.92 1.26

Vibrational wavenumbers, cm⁻¹: 25, 45, 66, 88, 101, 112, 153, 190, 233, 320, 348, 352, 417, 468, 543, 615, 675, 706, 828, 837, 869, 892, 942, 997, 1020, 1025, 1055, 1174, 1196, 1241, 1274, 1345, 1363, 1400, 1402, 1445, 1458, 1473, 1486, 1731, 1770, 1785, 2310, 3046, 3055, 3064, 3095, 3098, 3116, 3122, 3167
Zero-point energy: 89.4 kcal/mol
Entropy at 298.15 K (vibrations below 60 cm^-1 counted as 60): 461.6 J/(mol K)
Rotational constants (GHz): 1.676, 0.622, 0.548

**CC/C=C/CC(F)(F)F, C6H9F3**

18
CC/C=C/CC(F)(F)F C6H9F3
C -0.26 -0.82 0.17
H -0.58 -1.30 -0.76
H 2.50 -2.68 1.05
F -0.45 3.27 -0.01
C 1.90 -2.07 0.39
H -0.33 0.93 1.32
H -1.77 0.64 -1.41
H 1.69 -2.64 -0.51
C -0.81 2.47 -1.03
F 0.29 2.20 -1.73
H 0.06 -2.52 1.39
C 0.61 -1.63 1.07
C -0.64 0.43 0.40
H -2.42 1.56 -0.05
H 2.49 -1.20 0.09
F -1.62 3.19 -1.82
H 0.83 -1.06 1.97
C -1.50 1.23 -0.53

Vibrational wavenumbers, cm⁻¹: 36, 57, 108, 120, 199, 233, 307, 332, 366, 423, 501, 542, 582, 653, 788, 813, 862, 902, 950, 993, 1030, 1090, 1101, 1120, 1180, 1192, 1272, 1290, 1309, 1331, 1340, 1370, 1410, 1416, 1476, 1491, 1507, 1514, 1731, 3032, 3040, 3064, 3078, 3116, 3123, 3124, 3128, 3160
Zero-point energy: 89.8 kcal/mol
Entropy at 298.15 K (vibrations below 60 cm^-1 counted as 60): 409.6 J/(mol K)
Rotational constants (GHz): 3.630, 0.673, 0.651

**CC(=O)CC[C@H](CF)CC=O, C8H13FO2**

24
CC(=O)CC[C@H](CF)CC=O C8H13FO2
C 1.41 -1.66 -2.33
H -0.40 2.14 2.43
C -0.45 -0.47 1.58
H 1.48 -1.15 -3.29
H 0.59 -0.41 1.89
H 0.47 -2.22 -2.32
H -1.04 -0.58 2.51
H 2.24 -2.35 -2.21
C 0.45 0.51 -1.38
H -0.14 2.33 -0.43
C 0.19 1.33 -0.12
H 0.94 1.14 -2.14
H -1.78 0.54 0.24
O -1.19 -1.89 -0.22
H 1.12 1.46 0.43
C -0.88 0.78 0.82
H -2.04 1.47 2.50
C -1.26 1.84 1.84
C -0.63 -1.77 0.85
F -1.76 2.97 1.20
O 2.02 -0.84 -0.18
H -0.22 -2.65 1.36
C 1.37 -0.68 -1.19
H -0.48 0.16 -1.83

Vibrational wavenumbers, cm⁻¹: 56, 78, 96, 114, 126, 129, 145, 181, 196, 253, 259, 350, 399, 438, 466, 515, 606, 688, 704, 762, 819, 865, 913, 952, 987, 998, 1032, 1064, 1071, 1123, 1142, 1157, 1194, 1222, 1249, 1282, 1288, 1319, 1360, 1387, 1403, 1412, 1419, 1423, 1430, 1450, 1452, 1476, 1487, 1491, 1517, 1764, 1777, 2947, 3001, 3023, 3039, 3041, 3044, 3052, 3077, 3080, 3099, 3102, 3118, 3163
Zero-point energy: 126.2 kcal/mol
Entropy at 298.15 K (vibrations below 60 cm^-1 counted as 60): 462.6 J/(mol K)
Rotational constants (GHz): 1.720, 0.691, 0.587

**C=CCO[SiH2]c1cccs1, C7H10OSSi**

20
C=CCO[SiH2]c1cccs1 C7H10OSSi
H -0.33 3.76 -0.21
C 0.31 -1.63 -0.07
O -0.66 0.75 1.26
H 0.21 1.32 -0.53
C 1.54 -1.98 -0.57
S -0.92 -2.14 -1.16
Si -0.03 -0.74 1.51
H 0.99 1.95 0.92
H -0.13 -3.28 -3.17
C 0.02 1.72 0.47
H 2.46 -1.76 -0.05
C 0.21 -2.80 -2.26
H 2.36 -3.00 -2.36
C -1.99 3.14 0.90
C 1.49 -2.65 -1.82
H 1.28 -0.65 2.19
H -1.02 -1.43 2.33
C -0.79 2.97 0.36
H -2.46 2.36 1.47
H -2.53 4.07 0.78

Vibrational wavenumbers, cm⁻¹: 14, 24, 47, 111, 144, 174, 192, 226, 332, 412, 492, 556, 564, 580, 608, 673, 728, 762, 778, 841, 854, 871, 917, 925, 938, 945, 962, 1012, 1030, 1040, 1062, 1080, 1108, 1170, 1244, 1287, 1317, 1361, 1421, 1445, 1448, 1506, 1537, 1700, 2233, 2290, 2988, 3021, 3155, 3168, 3202, 3223, 3251, 3257
Zero-point energy: 94.7 kcal/mol
Entropy at 298.15 K (vibrations below 60 cm^-1 counted as 60): 442.6 J/(mol K)
Rotational constants (GHz): 1.974, 0.503, 0.478

**CO[C@]1(C(F)(F)F)N[C@](O)(NCC(C)=O)[C@@H](Cl)O1, C8H12ClF3N2O4**

30
CO[C@]1(C(F)(F)F)N[C@](O)(NCC(C)=O)[C@@H](Cl)O1 C8H12ClF3N2O4
H -2.90 -2.81 -1.62
O -0.46 1.93 0.18
C -0.73 0.62 -0.23
Cl -2.48 0.34 -0.17
N 0.61 -1.51 0.17
H 2.80 3.21 -1.24
H -2.12 -3.18 -3.17
O 1.68 2.80 0.37
F -0.57 1.97 2.90
F 0.09 3.88 2.18
C 0.08 -0.31 0.74
H -1.20 -2.50 0.43
N 1.16 0.60 1.01
H -1.17 0.02 2.18
C -2.00 -3.20 -2.09
H 1.25 2.43 -1.62
H -0.43 0.45 -1.26
H 0.09 -3.50 -0.19
H 1.72 0.35 1.82
F 1.50 2.52 3.10
C 0.44 2.61 2.30
O -0.30 -1.56 -2.44
O -0.65 -0.72 1.86
C -0.84 -2.34 -1.68
C 2.10 2.44 -0.94
H -1.87 -4.22 -1.75
C 0.74 1.96 0.93
H 1.22 -1.26 -0.60
H 2.59 1.47 -0.93
C -0.35 -2.50 -0.25

Vibrational wavenumbers, cm⁻¹: 31, 42, 53, 61, 80, 92, 109, 119, 133, 162, 181, 225, 238, 255, 269, 284, 303, 324, 337, 363, 392, 411, 444, 455, 465, 477, 545, 577, 605, 631, 649, 681, 690, 753, 761, 798, 837, 877, 896, 929, 978, 1004, 1046, 1065, 1083, 1121, 1149, 1172, 1176, 1183, 1205, 1212, 1216, 1228, 1243, 1261, 1292, 1307, 1350, 1362, 1370, 1399, 1416, 1455, 1466, 1474, 1475, 1485, 1502, 1522, 1526, 1772, 3028, 3044, 3048, 3113, 3118, 3124, 3127, 3165, 3171, 3547, 3596, 3818
Zero-point energy: 138.6 kcal/mol
Entropy at 298.15 K (vibrations below 60 cm^-1 counted as 60): 584.0 J/(mol K)
Rotational constants (GHz): 0.734, 0.249, 0.236